# Geometry of N/C=C/c1ccco1, C6H7NO (calculated, isolated molecules, Å, at the energy minimum)

Rotational constants (GHz): 7.646, 1.130, 0.986

15
C6H7NO
H -2.778 -0.500 2.560
H 2.564 0.821 -2.839
N 2.512 0.243 -2.019
C -2.449 -0.094 0.453
C -0.255 -0.112 0.491
O -1.338 0.051 -0.323
H -0.034 -0.525 2.616
C -0.671 -0.356 1.766
H 1.892 -0.120 0.585
H 3.295 0.389 -1.404
C -2.103 -0.344 1.737
H 0.428 0.324 -2.073
H -3.390 0.010 -0.052
C 1.058 -0.002 -0.095
C 1.269 0.217 -1.402